**Conformers of NC[C@@H]1C[C@@H]([N+](=O)[O-])C(=O)O1, computed (isolated molecules, atoms numbered as in the SMILES, hydrogens last, ±0.4 kJ/mol)**

conformer,shape,energy above the lowest (kJ/mol)
1,H12-N1-C2-C3 -160°; N1-C2-C3-C4 57°; C4-C5-N6-O7 48°,0.00
2,H12-N1-C2-C3 -168°; N1-C2-C3-C4 57°; C4-C5-N6-O7 -128°,1.08
3,H12-N1-C2-C3 178°; N1-C2-C3-C4 -178°; C4-C5-N6-O7 -125°,7.36
4,H12-N1-C2-C3 62°; N1-C2-C3-C4 178°; C4-C5-N6-O7 52°,7.53
5,H12-N1-C2-C3 -75°; N1-C2-C3-C4 -63°; C4-C5-N6-O7 53°,8.31